Effects of one substituent, calculated (gas phase, 298.15 K, machine-learned potential, ±2 kJ/mol)

Bond dissociation enthalpy

substituent       molecule                  product                          bond dissociation enthalpy (kJ/mol)
tert-butyl        CCCC(=O)N(C)CC(C)(C)C     CCCC(=O)[N]C + [CH2]C(C)(C)C     377.2
H                 CCCC(=O)N(C)C             CCCC(=O)[N]C + [CH3]             368.8
isopropyl         CCCC(=O)N(C)CC(C)C        CCCC(=O)[N]C + [CH2]C(C)C        377.2
acetamido         CCCC(=O)N(C)CNC(C)=O      CCCC(=O)[N]C + [CH2]NC(C)=O      367.0
benzyl            CCCC(=O)N(C)CCc1ccccc1    CCCC(=O)[N]C + [CH2]Cc1ccccc1    385.0
formyl            CCCC(=O)N(C)CC=O          CCCC(=O)[N]C + [CH2]C=O          344.8
chloro            CCCC(=O)N(C)CCl           CCCC(=O)[N]C + [CH2]Cl           377.4
methylsulfonyl    CCCC(=O)N(C)CS(C)(=O)=O   CCCC(=O)[N]C + [CH2]S(C)(=O)=O   392.5
dimethylamino     CCCC(=O)N(C)CN(C)C        CCCC(=O)[N]C + [CH2]N(C)C        351.5
bromo             CCCC(=O)N(C)CBr           CCCC(=O)[N]C + [CH2]Br           384.0
carbamoyl         CCCC(=O)N(C)CC(N)=O       CCCC(=O)[N]C + [CH2]C(N)=O       370.7
2-furyl           CCCC(=O)N(C)Cc1ccco1      CCCC(=O)[N]C + [CH2]c1ccco1      309.3
amino             CCCC(=O)N(C)CN            CCCC(=O)[N]C + [CH2]N            357.3
methyl            CCCC(=O)N(C)CC            CCCC(=O)[N]C + [CH2]C            372.2
cyano             CCCC(=O)N(C)CC#N          CCCC(=O)[N]C + [CH2]C#N          334.6
vinyl             C=CCN(C)C(=O)CCC          [CH2]C=C + CCCC(=O)[N]C          316.1
phenoxy           CCCC(=O)N(C)COc1ccccc1    CCCC(=O)[N]C + [CH2]Oc1ccccc1    383.0
methylthio        CCCC(=O)N(C)CSC           CCCC(=O)[N]C + [CH2]SC           349.1
trifluoromethoxy  CCCC(=O)N(C)COC(F)(F)F    CCCC(=O)[N]C + [CH2]OC(F)(F)F    387.2
4-aminophenyl     CCCC(=O)N(C)Cc1ccc(N)cc1  CCCC(=O)[N]C + [CH2]c1ccc(N)cc1  323.3

substituent        molecule                      product                           bond dissociation enthalpy (kJ/mol)
dimethylphosphino  CP(C)CNC(=O)C(N)C(F)(F)F      CP(C)CN[C]=O + N[CH]C(F)(F)F      330.7
ethynyl            C#CCNC(=O)C(N)C(F)(F)F        C#CCN[C]=O + N[CH]C(F)(F)F        328.7
carboxy            NC(C(=O)NCC(=O)O)C(F)(F)F     N[CH]C(F)(F)F + O=[C]NCC(=O)O     330.3
mercapto           NC(C(=O)NCS)C(F)(F)F          N[CH]C(F)(F)F + O=[C]NCS          332.6
hydroxy            NC(C(=O)NCO)C(F)(F)F          N[CH]C(F)(F)F + O=[C]NCO          332.3
methyl             CCNC(=O)C(N)C(F)(F)F          CCN[C]=O + N[CH]C(F)(F)F          328.7
2-thienyl          NC(C(=O)NCc1cccs1)C(F)(F)F    N[CH]C(F)(F)F + O=[C]NCc1cccs1    330.0
isopropyl          CC(C)CNC(=O)C(N)C(F)(F)F      CC(C)CN[C]=O + N[CH]C(F)(F)F      329.1
carbamoyl          NC(=O)CNC(=O)C(N)C(F)(F)F     NC(=O)CN[C]=O + N[CH]C(F)(F)F     333.2
methoxycarbonyl    COC(=O)CNC(=O)C(N)C(F)(F)F    COC(=O)CN[C]=O + N[CH]C(F)(F)F    329.8
phenyl             NC(C(=O)NCc1ccccc1)C(F)(F)F   N[CH]C(F)(F)F + O=[C]NCc1ccccc1   330.3
chloro             NC(C(=O)NCCl)C(F)(F)F         N[CH]C(F)(F)F + O=[C]NCCl         332.2
hydroxymethyl      NC(C(=O)NCCO)C(F)(F)F         N[CH]C(F)(F)F + O=[C]NCCO         329.5
fluoro             NC(C(=O)NCF)C(F)(F)F          N[CH]C(F)(F)F + O=[C]NCF          329.2
bromo              NC(C(=O)NCBr)C(F)(F)F         N[CH]C(F)(F)F + O=[C]NCBr         333.3
acetyl             CC(=O)CNC(=O)C(N)C(F)(F)F     CC(=O)CN[C]=O + N[CH]C(F)(F)F     330.3
methylthio         CSCNC(=O)C(N)C(F)(F)F         CSCN[C]=O + N[CH]C(F)(F)F         329.5
cyano              N#CCNC(=O)C(N)C(F)(F)F        N#CCN[C]=O + N[CH]C(F)(F)F        333.0
benzyl             NC(C(=O)NCCc1ccccc1)C(F)(F)F  N[CH]C(F)(F)F + O=[C]NCCc1ccccc1  331.0
H                  CNC(=O)C(N)C(F)(F)F           CN[C]=O + N[CH]C(F)(F)F           328.7

Deprotonation enthalpy

substituent     molecule                       product                           deprotonation enthalpy (kJ/mol)
allyl           C=CCC(O)C=C                    C=CCC([O-])C=C                    1542.5
benzyl          C=CC(O)Cc1ccccc1               C=CC([O-])Cc1ccccc1               1532.5
ethynyl         C#CC(O)C=C                     C#CC([O-])C=C                     1529.8
4-aminophenyl   C=CC(O)c1ccc(N)cc1             C=CC([O-])c1ccc(N)cc1             1536.7
hydroxymethyl   C=CC(O)CO                      C=CC([O-])CO                      1506.9
4-nitrophenyl   C=CC(O)c1ccc([N+](=O)[O-])cc1  C=CC([O-])c1ccc([N+](=O)[O-])cc1  1484.0
4-fluorophenyl  C=CC(O)c1ccc(F)cc1             C=CC([O-])c1ccc(F)cc1             1515.0
carbamoyl       C=CC(O)C(N)=O                  C=CC([O-])C(N)=O                  1493.9
cyanomethyl     C=CC(O)CC#N                    C=CC([O-])CC#N                    1493.4
cyclobutyl      C=CC(O)C1CCC1                  C=CC([O-])C1CCC1                  1544.4
methyl          C=CC(C)O                       C=CC(C)[O-]                       1561.3
amino           C=CC(N)O                       C=CC(N)[O-]                       1539.8
isopropenyl     C=CC(O)C(=C)C                  C=CC([O-])C(=C)C                  1539.7
2-thienyl       C=CC(O)c1cccs1                 C=CC([O-])c1cccs1                 1521.8
4-chlorophenyl  C=CC(O)c1ccc(Cl)cc1            C=CC([O-])c1ccc(Cl)cc1            1508.3
tert-butyl      C=CC(O)C(C)(C)C                C=CC([O-])C(C)(C)C                1545.2
formyl          C=CC(O)C=O                     C=CC([O-])C=O                     1510.0
phenyl          C=CC(O)c1ccccc1                C=CC([O-])c1ccccc1                1525.9
4-cyanophenyl   C=CC(O)c1ccc(C#N)cc1           C=CC([O-])c1ccc(C#N)cc1           1487.1
chloromethyl    C=CC(O)CCl                     C=CC([O-])CCl                     1514.7